Reaction thermochemistry (calculated, gas phase, 298.15 K, machine-learned potential, ±0.03 eV)

reaction: type; reaction enthalpy (eV); Gibbs energy of reaction (eV)
CC(=O)ONCC1CC1 + [H][H] (hydrogen) → CC(=O)ONCC(C)C: opening of the three-membered ring with hydrogen; -1.625; -1.279
CC(=O)ONCC1CC1 + C (methane) → CC (ethane) + O=CONCC1CC1: exchange of groups with methane; 0.483; 0.479
CC(=O)ONCC1CO1 + ClCl (chlorine) → CC(=O)ONCC1(Cl)CO1 + Cl (hydrogen chloride): chlorination of a saturated carbon; -1.312; -1.284
CC(=O)ONCC1CO1 + ClCl (chlorine) → O=C(CCl)ONCC1CO1 + Cl (hydrogen chloride): chlorination of a saturated carbon; -0.955; -0.919
CC(=O)ONCC=O + CN (methylamine) → CN=CCNOC(C)=O + O (water): imine formation with methylamine; -0.250; -0.168
CC(=O)ONCC=O + [H][H] (hydrogen) → CC(=O)ONCCO: hydrogenation of the C=O bond; -0.917; -0.481
CC(=O)ONCCCO + ClCl (chlorine) → CC(=O)ONCCC(O)Cl + Cl (hydrogen chloride): chlorination of a saturated carbon; -1.470; -1.435
CC(=O)ONCCCO → CC(=O)ONCCC=O + [H][H] (hydrogen): loss of hydrogen from the alcohol; 0.816; 0.381
CC(=O)ONCCCl + ClCl (chlorine) → CC(=O)ONCC(Cl)Cl + Cl (hydrogen chloride): chlorination of a saturated carbon; -1.129; -1.096
CC(=O)ONCCCl → C=CNOC(C)=O + Cl (hydrogen chloride): loss of hydrogen chloride; 0.550; 0.103
CC(=O)ONCCO + C (methane) → CC (ethane) + O=CONCCO: exchange of groups with methane; 0.458; 0.452
CC(=O)ONCCO + C (methane) → CCO (ethanol) + CNOC(C)=O: exchange of groups with methane; 0.299; 0.150
CC(=O)ONCCl + ClCl (chlorine) → CC(=O)ONC(Cl)Cl + Cl (hydrogen chloride): chlorination of a saturated carbon; -1.081; -1.056
CC(=O)ONCCl + C (methane) → CC (ethane) + O=CONCCl: exchange of groups with methane; 0.466; 0.460
CC(=O)ONCN(C)C + C (methane) → CC (ethane) + CN(C)CNOC=O: exchange of groups with methane; 0.410; 0.417
CC(=O)ONCN(C)C + ClCl (chlorine) → CC(=O)ONC(Cl)N(C)C + Cl (hydrogen chloride): chlorination of a saturated carbon; -1.473; -1.439